Calculated positions (Å), displacements from the relaxed shape (Å), forces (eV/Å, ±0.009) and work on the way back, half of force times distance (eV), a distorted molecule. Atoms in the order of the SMILES, hydrogens last

## O=C(/C=C\Oc1ccccc1)OCCCO

atom,x (Å),y (Å),z (Å),dx (Å),dy (Å),dz (Å),Fx (eV/Å),Fy (eV/Å),Fz (eV/Å),work (eV)
O1,0.073,1.510,-3.733,-0.054,-0.049,0.078,-0.430,3.279,-8.826,0.413
C2,0.288,1.107,-2.700,0.005,-0.016,-0.004,1.719,-1.330,4.954,-0.005
C3,1.619,1.104,-2.101,0.034,0.014,-0.083,-1.043,-2.461,5.584,0.267
C4,1.938,0.657,-0.803,0.064,0.019,-0.012,-3.096,-0.244,-1.898,0.090
O5,0.954,0.016,0.009,-0.022,-0.055,-0.031,2.135,1.019,0.071,0.053
C6,1.300,-0.095,1.390,-0.022,-0.037,0.014,0.788,1.921,-1.376,0.054
C7,2.057,0.921,2.032,-0.041,0.036,-0.001,-0.150,-1.919,0.230,0.032
C8,2.434,0.668,3.348,0.061,-0.035,-0.038,0.341,0.853,2.507,0.052
C9,1.907,-0.441,4.104,0.043,-0.046,0.037,-0.166,2.039,-3.398,0.113
C10,1.030,-1.254,3.406,-0.038,0.062,0.015,0.611,-2.987,2.857,0.083
C11,0.828,-1.175,2.069,0.037,-0.020,0.028,-1.417,0.189,-1.300,0.046
O12,-0.709,0.713,-1.981,0.014,0.096,-0.023,-2.512,-1.945,2.734,0.142
C13,-2.010,0.617,-2.640,0.001,0.017,-0.036,0.013,-0.332,0.393,0.010
C14,-3.014,0.056,-1.649,-0.012,0.044,-0.023,2.681,-1.674,0.561,0.059
C15,-2.595,-1.359,-1.154,0.032,0.024,-0.009,1.864,0.310,-0.678,-0.037
O16,-1.540,-1.376,-0.131,0.071,0.004,0.030,-0.963,0.550,-1.417,0.054
H17,2.389,1.509,-2.608,-0.013,0.033,-0.002,2.150,1.232,-1.833,-0.008
H18,2.918,0.714,-0.377,0.028,0.036,0.040,0.347,0.012,0.106,-0.007
H19,2.396,1.784,1.513,-0.064,0.022,-0.001,0.139,0.512,-0.273,-0.001
H20,3.066,1.437,3.939,0.091,0.002,0.033,-1.036,-1.326,-1.294,0.070
H21,2.063,-0.533,5.125,-0.012,-0.007,0.007,0.470,-0.238,1.552,-0.003
H22,0.685,-2.203,3.938,0.026,-0.037,0.020,0.053,1.538,-0.712,0.035
H23,0.109,-1.796,1.560,-0.052,0.051,0.060,0.163,-0.418,-0.070,0.017
H24,-1.957,-0.002,-3.535,-0.024,0.004,-0.027,0.349,-0.089,0.131,0.006
H25,-2.343,1.578,-2.953,-0.071,-0.036,-0.055,0.091,0.931,-0.260,0.013
H26,-3.956,0.004,-2.089,0.013,0.035,0.043,-1.595,-0.121,-0.952,0.033
H27,-3.080,0.677,-0.801,0.032,0.010,-0.040,-0.107,0.911,1.045,0.018
H28,-3.384,-1.887,-0.721,0.107,-0.031,-0.040,-1.404,-0.545,0.774,0.082
H29,-2.288,-1.978,-2.038,0.047,0.023,-0.034,0.024,0.530,0.573,0.003
H30,-0.867,-0.761,-0.459,0.031,0.050,0.013,-0.021,-0.196,0.212,0.004

Sum of the work: 1.687 eV. Energy above the relaxed shape: 1.681 eV